# Electron affinities of radicals, computed (isolated molecules, 298.15 K, ±0.02 eV)

radical,anion,electron affinity (eV)
CP(C)C=CB([O])O,CP(C)C=CB([O-])O,3.226
[CH2]S(=O)(=O)C=CB(O)O,[CH2-]S(=O)(=O)C=CB(O)O,2.809
CS(=O)(=O)C=CB([O])O,CS(=O)(=O)C=CB([O-])O,3.804